Electron affinities of radicals, computed (gas phase, 298.15 K, from a machine-learned potential, ±3 kJ/mol)

radical: anion, electron affinity (kJ/mol)
- C[C](C)C=[O+][O-]: C[C-](C)C=[O+][O-], 150.9
- C[CH]C(=O)OCc1ccccc1: C[CH-]C(=O)OCc1ccccc1, 161.4
- [CH2]C(=O)OC(C)C1CC1: [CH2-]C(=O)OC(C)C1CC1, 171.1
- CC(=O)[CH]CC(C(=O)O)c1ccccc1: CC(=O)[CH-]CC(C(=O)O)c1ccccc1, 201.8
- [CH2]C(=O)CCC(C(=O)O)c1ccccc1: [CH2-]C(=O)CCC(C(=O)O)c1ccccc1, 205.2
- C=CC(OC(=O)[CH]c1ccc(OC)cc1)SC: C=CC(OC(=O)[CH-]c1ccc(OC)cc1)SC, 207.9
- CC(=O)CC[C](C(=O)O)c1ccccc1: CC(=O)CC[C-](C(=O)O)c1ccccc1, 214.3
- [CH2]S(=O)(=O)C=CC: [CH2-]S(=O)(=O)C=CC, 215.6
- C#CCC[SiH2][NH]: C#CCC[SiH2][NH-], 224.6
- [CH2]C(=O)Nc1cc2cccc(CC)c2[nH]1: [CH2-]C(=O)Nc1cc2cccc(CC)c2[nH]1, 226.4
- CCc1cccc2cc([N]C(C)=O)[nH]c12: CCc1cccc2cc([N-]C(C)=O)[nH]c12, 251.5
- CCc1cccc2c1[N]C(NC(C)=O)=C2: CCc1cccc2cc(NC(C)=O)[n-]c12, 252.9
- [C]#CCC[SiH2]N: [C-]#CCC[SiH2]N, 312.7
- CC(=O)CCC(C([O])=O)c1ccccc1: CC(=O)CCC(C(=O)[O-])c1ccccc1, 371.1